Distorted molecules, calculated positions (Å), displacements from the relaxed shape (Å), forces (eV/Å, ±0.009) and work on the way back, half of force times distance (eV). Atoms in the order of the SMILES, hydrogens last

CCC(C)(C)Br:

17
positions, displacements, forces, work
C -0.924 -0.989 1.511 -0.001 0.034 -0.027 -0.080 -2.162 -0.204 0.034
C -1.012 -0.313 0.173 -0.018 0.014 -0.015 1.838 -0.859 0.130 0.024
C 0.370 -0.027 -0.484 0.028 -0.008 -0.005 -1.049 0.498 -0.206 0.016
C 0.129 0.703 -1.804 0.005 -0.010 -0.013 0.367 0.066 0.811 0.005
C 1.322 0.747 0.410 0.029 0.004 -0.015 -2.182 0.526 1.051 0.038
Br 1.222 -1.731 -0.969 0.003 0.009 -0.037 0.037 -0.145 0.120 0.003
H -0.365 -1.949 1.456 -0.005 0.004 -0.012 -0.230 0.583 -0.115 -0.002
H -1.906 -1.273 1.880 0.019 -0.013 -0.009 -0.201 0.156 -0.006 0.003
H -0.455 -0.419 2.267 -0.004 -0.026 -0.023 0.485 0.867 0.695 0.020
H -1.511 0.597 0.343 -0.007 -0.039 0.042 -0.597 1.467 -0.228 0.031
H -1.573 -0.907 -0.519 0.018 0.012 -0.013 -0.426 -0.297 -0.353 0.003
H 1.059 0.853 -2.323 -0.007 -0.020 -0.013 0.335 0.200 -0.220 0.002
H -0.341 1.654 -1.588 -0.012 -0.031 -0.007 -0.011 0.351 0.035 0.005
H -0.526 0.154 -2.437 0.018 0.002 0.005 -0.523 -0.547 -0.486 0.006
H 0.801 1.700 0.758 -0.017 0.022 0.029 0.651 -1.014 -0.588 0.025
H 2.196 0.980 -0.125 -0.018 -0.002 -0.021 1.222 0.335 -0.431 0.007
H 1.518 0.176 1.312 -0.028 0.002 -0.003 0.364 -0.027 -0.003 0.005

Sum of the work: 0.226 eV. Energy above the relaxed shape: 0.224 eV

C=C[C@H](C#CC)O/C=C\OC:

23
positions, displacements, forces, work
C -2.283 1.736 -1.175 0.022 -0.079 0.058 -0.610 3.256 -5.493 0.295
C -1.492 0.867 -1.792 0.055 -0.022 0.017 -2.225 2.138 -1.254 0.095
C -0.990 -0.283 -1.161 -0.062 -0.002 -0.061 1.899 -2.680 2.480 0.132
C -1.090 -0.281 0.297 0.009 -0.022 -0.057 -0.927 0.163 1.686 0.054
C -1.191 -0.289 1.509 0.007 -0.038 -0.047 -0.073 0.370 0.392 0.016
C -1.310 -0.205 3.022 0.004 0.043 0.011 0.197 -2.851 -2.774 0.076
O 0.393 -0.275 -1.408 -0.064 0.005 0.050 1.872 -1.526 -1.005 0.089
C 1.058 -1.512 -1.169 -0.038 -0.057 -0.017 3.196 3.387 2.133 0.175
C 2.327 -1.543 -0.524 0.025 0.012 0.062 -6.332 -4.720 -3.900 0.228
O 3.104 -0.694 -0.056 -0.034 -0.087 0.054 2.813 4.508 1.048 0.216
C 2.588 0.648 0.033 -0.015 -0.046 -0.077 2.154 0.549 1.909 0.102
H -2.748 2.651 -1.853 -0.018 0.030 -0.042 1.289 -2.427 1.924 0.088
H -2.466 1.789 -0.192 0.052 0.007 -0.019 -0.758 -0.216 3.404 0.053
H -1.309 1.004 -2.846 0.021 0.079 0.023 0.123 -0.249 -0.122 0.010
H -1.407 -1.256 -1.442 -0.031 -0.051 0.048 -0.263 0.199 -0.745 0.019
H -0.304 -0.267 3.393 0.024 0.018 -0.077 0.201 0.236 0.621 0.019
H -1.884 -1.115 3.313 -0.003 -0.003 -0.040 0.466 0.770 0.163 0.005
H -1.844 0.653 3.260 -0.026 0.001 -0.096 -0.662 1.527 0.737 0.026
H 0.545 -2.381 -1.420 -0.044 -0.014 0.029 -0.608 -1.372 -0.442 -0.017
H 2.717 -2.549 -0.523 -0.016 -0.007 -0.024 0.222 -0.209 0.207 0.004
H 3.349 1.213 0.621 -0.038 -0.034 0.002 -0.393 -0.545 -0.483 -0.016
H 2.411 1.219 -0.852 0.063 0.039 -0.024 -0.159 -0.487 -0.972 0.003
H 1.739 0.581 0.648 0.025 -0.059 -0.090 -1.423 0.181 0.485 0.045

Sum of the work: 1.718 eV. Energy above the relaxed shape: 1.725 eV